## Computed enthalpies of isomers (isolated molecules, 298.15 K, ±0.3 kcal/mol)

### C6H8S

isomer	enthalpy above the lowest of these (kcal/mol)
CCc1ccsc1	0.0
CC#C/C=C\CS	44.8
C#C/C=C\CSC	50.0
C=CCC#CSC	53.5
C#CCSCC=C	54.7

### C3H4ClF3O

isomer	enthalpy above the lowest of these (kcal/mol)
C[C@H](Cl)OC(F)(F)F	0.0
FC(F)(F)OCCCl	3.0

### C8H16N2O

isomer	enthalpy above the lowest of these (kcal/mol)
CN(C)[C@H]1CCC[C@@H]1C(N)=O	0.0
CN(C)[C@H]1CCC[C@H]1C(N)=O	0.2

### C13H17O3P

isomer	enthalpy above the lowest of these (kcal/mol)
COc1ccc(/C(O)=C/C(=O)CP(C)C)cc1	0.0
COc1ccc(/C(O)=C\C(=O)CP(C)C)cc1	14.2